## Calculated molecules in contact (gas phase, best geometry found, against the relaxed molecules far apart, machine-learned potential, ±0.4 kJ/mol)

pair,interaction energy (kJ/mol),closest contact
OC/C=N/O with CNC,-46.2,H···N 1.78 Å
NC/C=C/CO with C1CO1,-27.0,H···O 1.90 Å
ClC(Cl)C1CC1 with c1cnc[nH]1,-28.0,H···N 2.32 Å